# Enthalpies of isomers, calculated (gas phase, 298.15 K)

## C4H10OS (±0.013 eV)

isomer: enthalpy above the lowest of these (eV)
CSCCCO: 0.000
CCC[S@@](C)=O: 0.430

## C10H18N2OP2S (±0.011 eV)

CP(C)[C@@H]1COc2nnsc2[C@@H](P(C)C)C1: 0.000
CP(C)[C@@H]1COc2nnsc2[C@H](P(C)C)C1: 0.040

## C15H14N6OS (±0.04 eV)

O=C(Nc1nnsn1)N[C@@H]1CNc2cc3ccccc3cc2C1: 0.000
c1nc(Oc2nn[nH]n2)cc(Sc2ccc3c(c2)CCCC3)n1: 1.927

## C7H6O3 (±0.009 eV)

C#C[C@@H]1C[C@H](C=O)OC1=O: 0.000
C#C[C@@H]1C[C@@H](C=O)OC1=O: 0.010

## C13H20O (±0.01 eV)

CC#CCCO[C@@H]1CCC[C@@H]2[C@H](C)[C@@H]21: 0.000
CC#CCCO[C@@H]1CCC[C@H]2[C@@H](C)[C@H]21: 0.029
CC#CCCO[C@@H]1CCC[C@H]2[C@@H](C)[C@@H]21: 1.062

## C5H6O3S (±0.008 eV)

O=CCC(=O)/C=C(\O)S: 0.000
O=CCC(=O)/C=C(/O)S: 0.277

## C11H10F3N5O3 (±0.014 eV)

C=C/C(=N/OCOc1cc[nH]c1)c1[nH]nnc1OC(F)(F)F: 0.000
C=C/C(=N\OCOc1cc[nH]c1)c1[nH]nnc1OC(F)(F)F: 0.146

## C4H8F2O (±0.014 eV)

OCCCC(F)F: 0.000
COC[C@@H](F)CF: 0.825